# Computed electron affinities of radicals (gas phase, 298.15 K, ±0.5 kcal/mol)

radical	anion	electron affinity (kcal/mol)
CC(C)C(Cc1ccccc1)=N[O]	CC(C)C(Cc1ccccc1)=N[O-]	40.3
CC(C)(O)[CH]C(=O)O	CC(C)(O)[CH-]C(=O)O	49.5
CC(C)(O)CC([O])=O	CC(C)(O)CC(=O)[O-]	90.0